**Geometry and vibrations, calculated (gas phase, Å, at the energy minimum)**

**C=Cc1cc(O)cc(/C=N\c2cccc(F)c2)c1, C15H12FNO**

30
C=Cc1cc(O)cc(/C=N\c2cccc(F)c2)c1 C15H12FNO
O -1.6298 -0.8385 2.4668
H 3.5542 1.1505 1.2263
H -3.0113 -4.0935 -3.4603
C 1.5158 -0.2141 -1.3017
C 0.7918 2.5816 -0.1499
N 2.2171 0.8179 -1.0390
H 0.5185 0.1858 1.2883
H -0.1164 -1.9012 -2.4037
C -1.9732 -1.9460 0.4257
H -0.3367 4.1638 0.7441
C -2.4435 -3.1628 -1.6630
C 0.5061 3.4967 0.8547
H -1.0418 -0.2017 2.8796
H 1.0859 4.2716 2.7954
H 1.8454 -0.7896 -2.1650
C 0.3140 -0.7707 -0.6440
C -2.3429 -3.3994 -2.9739
C 1.8770 1.7147 -0.0114
H 0.1792 2.5247 -1.0381
C -0.4426 -1.6604 -1.4010
H -2.8590 -2.3858 0.8634
C 1.2881 3.5664 2.0040
F 3.1446 2.7671 3.1961
H -3.2180 -3.6714 -1.1006
C -1.6033 -2.2442 -0.8824
C -1.2064 -1.0735 1.1944
C -0.0682 -0.4806 0.6724
C 2.3687 2.7080 2.1005
H -1.6066 -2.9087 -3.5946
C 2.6935 1.7932 1.1167

Harmonic vibrations (cm^-1): 13, 35, 43, 57, 110, 128, 195, 207, 234, 242, 260, 271, 367, 379, 401, 432, 466, 479, 494, 509, 523, 529, 551, 578, 627, 640, 675, 700, 730, 733, 773, 809, 868, 884, 888, 896, 902, 931, 937, 954, 980, 985, 1012, 1015, 1017, 1022, 1071, 1093, 1143, 1173, 1176, 1186, 1217, 1278, 1293, 1305, 1334, 1335, 1350, 1360, 1424, 1458, 1474, 1492, 1518, 1524, 1633, 1640, 1653, 1657, 1684, 1698, 3104, 3156, 3163, 3186, 3192, 3193, 3200, 3207, 3215, 3222, 3249, 3835
Zero-point energy: 145.2 kcal/mol
Entropy at 298.15 K (vibrations below 60 cm^-1 counted as 60): 521.3 J/(mol K)
Rotational constants (GHz): 0.878, 0.221, 0.197

**OB(O)[C@@H](O)/C=C/[SiH3], C3H9BO3Si**

17
OB(O)[C@@H](O)/C=C/[SiH3] C3H9BO3Si
O 0.9906 1.0331 1.5594
H -0.7206 -0.0207 2.0870
H -1.8183 2.3432 -2.8244
C -0.6261 0.0932 -0.0198
H -1.4247 -0.6269 -0.1701
B 0.8684 -1.3785 1.4094
H -2.2667 -0.0108 -2.5890
O 2.2078 -1.3643 1.6071
C -0.3091 0.9642 -0.9869
H 0.7685 -3.3095 1.3463
H 0.5160 1.6466 -0.8024
H 0.5453 1.8756 1.4449
Si -1.2067 1.0165 -2.6036
H 2.5183 -0.4564 1.6804
C 0.0560 -0.0143 1.3116
O 0.1899 -2.5472 1.2809
H -0.2886 0.7562 -3.7308

Harmonic vibrations (cm^-1): 46, 73, 98, 151, 164, 221, 260, 297, 306, 391, 493, 519, 589, 628, 642, 660, 686, 766, 839, 867, 946, 956, 964, 977, 1022, 1025, 1064, 1128, 1164, 1232, 1291, 1328, 1344, 1427, 1466, 1655, 2242, 2248, 2254, 2990, 3130, 3145, 3816, 3826, 3861
Zero-point energy: 78.9 kcal/mol
Entropy at 298.15 K (vibrations below 60 cm^-1 counted as 60): 416.9 J/(mol K)
Rotational constants (GHz): 2.983, 0.765, 0.677

**N[C@@H]1N[C@@](C(F)(F)F)(S(N)(=O)=O)C[C@@H]2CCC[C@H]21, C9H16F3N3O2S**

34
N[C@@H]1N[C@@](C(F)(F)F)(S(N)(=O)=O)C[C@@H]2CCC[C@H]21 C9H16F3N3O2S
N -1.0954 -2.6583 0.3349
H 2.0937 0.6047 0.1339
N 0.1501 -1.1987 -0.9565
C 1.1231 0.9668 -0.2124
N -1.0541 -0.1532 -3.4630
F 2.6092 0.8521 -2.5652
C -0.1703 -0.5259 1.3230
C -0.8027 -1.2494 0.1554
F 2.7979 -1.0151 -1.5319
H -2.0315 -0.1367 2.3232
S -0.5177 0.9919 -2.4172
H -1.8559 -2.7747 0.9907
F 1.6512 -0.9126 -3.3478
C 0.1417 0.9135 0.9401
H -1.7503 -0.7539 -0.0894
H 1.6277 1.2211 2.4622
C 0.5935 1.5142 2.2662
H -1.1225 1.5688 3.6226
C -0.9960 -0.3569 2.5933
H -0.7966 1.3867 0.6408
H 1.2674 1.9789 -0.5908
H 0.7740 -1.0352 1.5566
C -0.3558 0.8655 3.3028
C 1.9531 -0.2513 -2.2209
O -1.6299 1.2843 -1.5650
H 0.5511 2.6022 2.2802
O 0.1615 2.0256 -3.1278
H -0.2053 -1.7346 -1.7384
H -0.6475 -0.0638 -4.3824
H -2.0626 -0.1937 -3.4643
C 0.6951 0.0536 -1.3804
H 0.1896 0.5631 4.1948
H -1.0024 -1.2462 3.2214
H -0.2832 -3.1330 0.7110

Harmonic vibrations (cm^-1): 52, 60, 72, 80, 98, 146, 156, 173, 223, 230, 243, 250, 268, 283, 293, 304, 327, 335, 364, 417, 452, 466, 482, 502, 528, 540, 561, 596, 612, 624, 641, 697, 735, 768, 791, 834, 867, 882, 900, 920, 936, 959, 972, 1012, 1022, 1031, 1086, 1100, 1112, 1145, 1160, 1161, 1178, 1197, 1204, 1219, 1228, 1240, 1260, 1269, 1278, 1287, 1303, 1318, 1327, 1330, 1347, 1357, 1386, 1401, 1414, 1425, 1431, 1490, 1494, 1502, 1505, 1522, 1587, 1646, 2986, 3002, 3034, 3038, 3047, 3061, 3069, 3092, 3100, 3106, 3119, 3495, 3539, 3539, 3593, 3658
Zero-point energy: 171.7 kcal/mol
Entropy at 298.15 K (vibrations below 60 cm^-1 counted as 60): 550.3 J/(mol K)
Rotational constants (GHz): 0.589, 0.303, 0.294